Calculated conformers (isolated molecules, atoms numbered as in the SMILES, hydrogens last, ±0.1 kcal/mol)

C[C@H]1Cc2c(ccc3c2CC3)[C@@H]([C@H](C)c2ccc(C(N)=O)cn2)C1:

{"conformer": "1", "shape": "C5-C12-C13-C14 -172°; C12-C13-C15-C16 -84°; C17-C18-C19-N20 165°; C18-C19-N20-H44 -19°", "relative_energy_kcal_per_mol": 0.00}
{"conformer": "2", "shape": "C5-C12-C13-C14 -173°; C12-C13-C15-C16 -86°; C17-C18-C19-N20 -21°; C18-C19-N20-H44 -172°", "relative_energy_kcal_per_mol": 0.54}
{"conformer": "3", "shape": "C5-C12-C13-C14 -173°; C12-C13-C15-C16 -86°; C17-C18-C19-N20 17°; C18-C19-N20-H44 21°", "relative_energy_kcal_per_mol": 0.61}
{"conformer": "4", "shape": "C5-C12-C13-C14 49°; C12-C13-C15-C16 120°; C17-C18-C19-N20 164°; C18-C19-N20-H44 -173°", "relative_energy_kcal_per_mol": 1.72}

C[C@H]1Cc2c(ccc3c2CC3)[C@@H]([C@@H](C)c2ccc(C(N)=O)cn2)C1:

{"conformer": "1", "shape": "C5-C12-C13-C14 57°; C12-C13-C15-C16 -111°; C17-C18-C19-N20 -164°; C18-C19-N20-H44 173°", "relative_energy_kcal_per_mol": 0.00}
{"conformer": "2", "shape": "C5-C12-C13-C14 -68°; C12-C13-C15-C16 -80°; C17-C18-C19-N20 165°; C18-C19-N20-H44 -20°", "relative_energy_kcal_per_mol": 0.44}
{"conformer": "3", "shape": "C5-C12-C13-C14 58°; C12-C13-C15-C16 77°; C17-C18-C19-N20 20°; C18-C19-N20-H44 172°", "relative_energy_kcal_per_mol": 1.24}
{"conformer": "4", "shape": "C5-C12-C13-C14 -177°; C12-C13-C15-C16 109°; C17-C18-C19-N20 166°; C18-C19-N20-H44 -20°", "relative_energy_kcal_per_mol": 1.38}
{"conformer": "5", "shape": "C5-C12-C13-C14 -178°; C12-C13-C15-C16 111°; C17-C18-C19-N20 -164°; C18-C19-N20-H44 20°", "relative_energy_kcal_per_mol": 1.38}

C[C@H]1Cc2c[nH]cc2[C@@]1(C=O)[P@@](C)CO:

{"conformer": "1", "shape": "C8-C9-C10-O11 49°; C8-C9-P12-C13 -154°; C9-P12-C14-O15 -62°; P12-C14-O15-H31 49°; hydrogen bond O15-H···O11 1.88 Å", "relative_energy_kcal_per_mol": 0.00}
{"conformer": "2", "shape": "C8-C9-C10-O11 28°; C8-C9-P12-C13 -52°; C9-P12-C14-O15 -63°; P12-C14-O15-H31 60°", "relative_energy_kcal_per_mol": 1.22}
{"conformer": "3", "shape": "C8-C9-C10-O11 127°; C8-C9-P12-C13 -55°; C9-P12-C14-O15 91°; P12-C14-O15-H31 54°", "relative_energy_kcal_per_mol": 2.20}
{"conformer": "4", "shape": "C8-C9-C10-O11 132°; C8-C9-P12-C13 -58°; C9-P12-C14-O15 -176°; P12-C14-O15-H31 -54°", "relative_energy_kcal_per_mol": 3.15}
{"conformer": "5", "shape": "C8-C9-C10-O11 -142°; C8-C9-P12-C13 -175°; C9-P12-C14-O15 -59°; P12-C14-O15-H31 -171°", "relative_energy_kcal_per_mol": 3.62}

C[C@H]1Cc2ccc3c(c2C1)[C@H](SC/C=N\O)NCC3:

{"conformer": "1", "shape": "C8-C11-S12-C13 172°; C11-S12-C13-C14 -64°; S12-C13-C14-N15 105°; C14-N15-O16-H34 -179°", "relative_energy_kcal_per_mol": 0.00}
{"conformer": "2", "shape": "C8-C11-S12-C13 156°; C11-S12-C13-C14 75°; S12-C13-C14-N15 -106°; C14-N15-O16-H34 -179°", "relative_energy_kcal_per_mol": 1.26}
{"conformer": "3", "shape": "C8-C11-S12-C13 -27°; C11-S12-C13-C14 98°; S12-C13-C14-N15 -136°; C14-N15-O16-H34 171°", "relative_energy_kcal_per_mol": 3.23}
{"conformer": "4", "shape": "C8-C11-S12-C13 178°; C11-S12-C13-C14 -61°; S12-C13-C14-N15 -84°; C14-N15-O16-H34 -179°", "relative_energy_kcal_per_mol": 4.01}
{"conformer": "5", "shape": "C8-C11-S12-C13 180°; C11-S12-C13-C14 89°; S12-C13-C14-N15 84°; C14-N15-O16-H34 -179°", "relative_energy_kcal_per_mol": 4.05}

C[C@H]1Cc2ccc3c(c2C1)[C@@H](SC/C=N\O)NCC3:

{"conformer": "1", "shape": "C8-C11-S12-C13 -172°; C11-S12-C13-C14 64°; S12-C13-C14-N15 -105°; C14-N15-O16-H34 179°", "relative_energy_kcal_per_mol": 0.00}
{"conformer": "2", "shape": "C8-C11-S12-C13 -167°; C11-S12-C13-C14 76°; S12-C13-C14-N15 -108°; C14-N15-O16-H34 -177°", "relative_energy_kcal_per_mol": 2.71}
{"conformer": "3", "shape": "C8-C11-S12-C13 -178°; C11-S12-C13-C14 60°; S12-C13-C14-N15 85°; C14-N15-O16-H34 179°", "relative_energy_kcal_per_mol": 3.99}

C[C@H]1Cc2ccccc2C[C@H]1CC[C@H]1CCCSCC1:

{"conformer": "1", "shape": "C10-C11-C12-C13 179°; C11-C12-C13-C14 57°; C12-C13-C14-C15 52°", "relative_energy_kcal_per_mol": 0.00}
{"conformer": "2", "shape": "C10-C11-C12-C13 -59°; C11-C12-C13-C14 -54°; C12-C13-C14-C15 173°", "relative_energy_kcal_per_mol": 0.09}
{"conformer": "3", "shape": "C10-C11-C12-C13 -171°; C11-C12-C13-C14 -178°; C12-C13-C14-C15 165°", "relative_energy_kcal_per_mol": 0.20}
{"conformer": "4", "shape": "C10-C11-C12-C13 -61°; C11-C12-C13-C14 -180°; C12-C13-C14-C15 60°", "relative_energy_kcal_per_mol": 0.27}
{"conformer": "5", "shape": "C10-C11-C12-C13 -63°; C11-C12-C13-C14 -173°; C12-C13-C14-C15 -68°", "relative_energy_kcal_per_mol": 0.77}